## Computed geometry and vibrations (isolated molecules, Å, at the energy minimum)

### C/C(=N\O)N1CCCO1, C5H10N2O2

Vibrational wavenumbers, cm⁻¹: 65, 78, 101, 139, 248, 296, 320, 366, 410, 469, 539, 624, 708, 724, 773, 833, 890, 933, 938, 958, 1003, 1027, 1031, 1063, 1102, 1164, 1240, 1251, 1266, 1306, 1339, 1346, 1378, 1402, 1415, 1483, 1489, 1497, 1506, 1525, 1700, 3036, 3063, 3086, 3097, 3128, 3129, 3144, 3175, 3181, 3852
Zero-point energy: 4.329 eV
Entropy at 298.15 K (vibrations below 60 cm^-1 counted as 60): 394.3 J/(mol K)
Rotational constants (GHz): 2.904, 1.289, 1.092

19
C/C(=N\O)N1CCCO1 C5H10N2O2
C 1.1046 -1.5393 1.2414
H -0.3471 0.1651 -2.1609
H -2.1743 1.4050 1.3777
H -2.1437 1.9969 -0.9415
C -1.0813 0.1404 -1.3640
H 0.2313 -1.9836 1.7040
O 2.8560 -0.4668 -0.3939
H -2.0358 -0.2130 -1.7442
H 1.8293 -2.3085 0.9821
H 1.5895 -0.8642 1.9446
C -1.3055 1.0395 0.8382
H 3.3534 -0.0523 -1.1012
N -0.6621 -0.8070 -0.3318
O -1.4269 -0.3938 0.8034
H -0.3973 1.3150 1.3789
C -1.2397 1.4809 -0.6286
C 0.7111 -0.8011 0.0065
N 1.5252 -0.2445 -0.8086
H -0.3866 2.1313 -0.8021

### O=C[C@@]1(NC(=O)O)CC[C@@](O)(Cc2nn[nH]n2)CO1, C9H13N5O5

Vibrational wavenumbers, cm⁻¹: 17, 41, 47, 65, 76, 84, 104, 168, 182, 211, 245, 270, 292, 318, 343, 361, 390, 396, 416, 449, 453, 465, 485, 526, 558, 584, 594, 599, 669, 704, 725, 740, 771, 788, 808, 815, 872, 904, 940, 980, 994, 1007, 1033, 1045, 1058, 1081, 1093, 1125, 1141, 1146, 1172, 1185, 1189, 1206, 1211, 1259, 1265, 1283, 1290, 1314, 1349, 1358, 1376, 1380, 1388, 1407, 1409, 1448, 1470, 1475, 1488, 1498, 1502, 1537, 1562, 1782, 1814, 2989, 3008, 3048, 3058, 3063, 3101, 3105, 3116, 3128, 3626, 3657, 3772, 3813
Zero-point energy: 6.774 eV
Entropy at 298.15 K (vibrations below 60 cm^-1 counted as 60): 555.8 J/(mol K)
Rotational constants (GHz): 0.851, 0.184, 0.177

32
O=C[C@@]1(NC(=O)O)CC[C@@](O)(Cc2nn[nH]n2)CO1 C9H13N5O5
C 0.7452 -0.6742 -0.6515
C 2.3139 -2.3742 0.3715
N 3.0952 -3.6239 1.9167
O -4.5222 2.3721 0.6417
H 0.1615 -1.0945 1.3970
C 0.2419 -0.2415 0.7251
H -0.1531 2.5148 1.5206
C -0.6844 1.1499 -1.5842
C -3.1833 2.4147 0.8009
H 1.6175 -5.0075 1.6886
H -0.6953 2.0762 -2.1548
O -0.1194 -1.6373 -1.2309
O -1.0578 0.3205 0.6773
H 0.9613 0.4656 1.1585
H 2.4871 -1.5079 -1.5563
O -2.6339 2.9605 1.7274
H -3.1336 1.2559 -0.8561
C 0.7074 0.5353 -1.5727
H 2.8556 -0.4366 -0.2066
N 2.0075 -4.1325 1.3820
C -0.3692 2.6223 0.4490
H 0.9911 0.2272 -2.5790
N 3.3062 -2.4963 1.2866
N 1.4743 -3.4043 0.4143
N -2.5573 1.8011 -0.2375
C -1.1696 1.4548 -0.1733
H -0.0549 -2.4503 -0.7181
O 0.0276 3.5497 -0.2071
H 1.4388 1.2705 -1.2303
H -4.8888 2.8602 1.3865
C 2.1757 -1.2143 -0.5527
H -1.3849 0.4442 -2.0326

### CC[C@@H]1C[C@@H](CN)CC[C@@H]1CN, C10H22N2

Vibrational wavenumbers, cm⁻¹: 56, 71, 98, 122, 146, 167, 188, 219, 228, 252, 276, 289, 330, 338, 362, 406, 446, 470, 524, 588, 626, 756, 800, 808, 829, 849, 870, 876, 906, 952, 976, 985, 1000, 1033, 1057, 1068, 1081, 1097, 1100, 1102, 1120, 1154, 1158, 1170, 1206, 1230, 1262, 1268, 1292, 1307, 1316, 1320, 1344, 1349, 1358, 1377, 1378, 1391, 1396, 1404, 1411, 1416, 1417, 1434, 1484, 1492, 1496, 1500, 1502, 1508, 1515, 1521, 1661, 1663, 2982, 2988, 2995, 3007, 3010, 3015, 3021, 3026, 3033, 3041, 3056, 3060, 3067, 3071, 3075, 3078, 3108, 3114, 3500, 3507, 3588, 3589
Zero-point energy: 8.685 eV
Entropy at 298.15 K (vibrations below 60 cm^-1 counted as 60): 478.8 J/(mol K)
Rotational constants (GHz): 1.329, 0.578, 0.442

34
CC[C@@H]1C[C@@H](CN)CC[C@@H]1CN C10H22N2
H 3.0047 -2.4605 1.0664
H 1.2925 1.0830 -0.9863
H -1.1788 2.3167 -1.6853
H 1.0643 -0.3154 1.9094
H 1.4389 -1.1321 -0.4354
H -1.9667 2.7147 -0.1614
C 0.9875 1.6130 -0.0818
N -3.2418 1.7660 -1.4922
H 0.6358 2.5928 -0.4090
H -2.1955 0.2720 0.2995
H -0.5110 1.5295 1.4222
C -0.5987 -1.7047 -0.7731
C -1.0789 -0.3945 -1.3889
H 1.9123 2.2658 1.7664
H -3.6168 2.6524 -1.8024
C 0.5927 -1.5014 0.1581
C 2.2011 1.8079 0.8191
H 0.1973 -3.2078 1.4006
C -1.8977 1.9531 -0.9414
H -1.9735 -0.5847 -1.9856
N 2.2234 -2.8196 1.6002
H -0.3428 -2.4196 -1.5585
C 1.0157 -2.8306 0.7817
H -0.6038 -0.8446 1.8011
C -1.3823 0.6599 -0.3238
H -0.3183 -0.0120 -2.0767
H -1.4172 -2.1487 -0.1959
H -3.2064 1.1734 -2.3108
C 0.2368 -0.4590 1.2131
H 2.9362 2.4566 0.3447
H 2.1090 -2.2058 2.3951
C -0.1753 0.8838 0.6022
H 1.1634 -3.5625 -0.0153
H 2.6939 0.8627 1.0440

### CC[C@@H]1C[C@H](CN)CC[C@@H]1CN, C10H22N2

Vibrational wavenumbers, cm⁻¹: 53, 74, 98, 118, 152, 178, 206, 215, 227, 245, 271, 287, 320, 360, 388, 429, 442, 469, 505, 553, 612, 763, 797, 811, 833, 860, 870, 883, 913, 954, 967, 978, 995, 1040, 1054, 1063, 1089, 1093, 1108, 1110, 1122, 1130, 1160, 1177, 1201, 1221, 1254, 1280, 1295, 1303, 1309, 1318, 1344, 1361, 1366, 1379, 1385, 1388, 1399, 1406, 1406, 1407, 1417, 1436, 1485, 1490, 1493, 1499, 1504, 1507, 1514, 1528, 1657, 1663, 2976, 2982, 2999, 3002, 3004, 3017, 3024, 3025, 3026, 3034, 3049, 3061, 3062, 3072, 3078, 3102, 3106, 3112, 3494, 3499, 3582, 3586
Zero-point energy: 8.684 eV
Entropy at 298.15 K (vibrations below 60 cm^-1 counted as 60): 477.5 J/(mol K)
Rotational constants (GHz): 1.197, 0.600, 0.456

34
CC[C@@H]1C[C@H](CN)CC[C@@H]1CN C10H22N2
N 0.9296 1.1474 2.9978
H -0.4196 -0.1141 2.0599
C -1.1922 3.1817 -0.5409
C 0.0368 -3.0963 -0.9032
H -0.5156 -3.3417 0.0079
H -2.0807 1.5050 -1.5427
H -1.3741 -0.7941 -1.5965
N -0.7848 -3.4943 -2.0416
H 1.0546 2.0255 0.4859
H -1.3160 -0.9587 0.1492
C 1.8583 0.0512 0.4299
H 0.9283 -3.7269 -0.9027
C -0.2958 0.7835 -0.6230
H 1.2709 2.0989 2.9364
H 2.5245 0.1875 1.2802
H 2.4163 0.3188 -0.4724
H -0.3079 -3.2795 -2.9080
C -1.5213 1.6974 -0.6235
H 1.0035 -1.3979 -1.7689
C 0.6661 1.0032 0.5573
H -2.1888 1.4202 0.1963
H -2.0909 3.7881 -0.6455
H 2.3092 -2.0438 0.2069
C -0.7190 -0.6826 -0.7281
H -0.4992 3.4702 -1.3324
H 0.4698 1.0652 3.8946
H 0.9458 -1.7211 1.2561
H -0.7307 3.4394 0.4121
H -0.8791 1.5749 1.9377
C 1.4292 -1.4076 0.3253
C -0.0235 0.8918 1.9158
C 0.4690 -1.6328 -0.8382
H 0.2796 1.0164 -1.5285
H -1.6522 -2.9749 -2.0532

### ClCC=C=CC[C@@H]1CO1, C7H9ClO

Vibrational wavenumbers, cm⁻¹: 25, 47, 75, 107, 176, 196, 263, 335, 383, 466, 550, 561, 700, 777, 804, 847, 878, 909, 935, 956, 1027, 1068, 1103, 1124, 1155, 1164, 1176, 1194, 1246, 1277, 1288, 1302, 1342, 1451, 1463, 1472, 1492, 1534, 2027, 3047, 3098, 3102, 3114, 3136, 3156, 3159, 3172, 3210
Zero-point energy: 3.911 eV
Entropy at 298.15 K (vibrations below 60 cm^-1 counted as 60): 418.9 J/(mol K)
Rotational constants (GHz): 3.323, 0.437, 0.409

18
ClCC=C=CC[C@@H]1CO1 C7H9ClO
C 1.2819 -2.0641 1.0668
C 0.5736 -0.3757 -0.8024
H 1.7408 -0.5258 2.4820
H 1.3236 0.0394 -1.4662
Cl 0.5051 -2.1430 3.6658
H 2.6427 -2.0371 2.7261
O -0.3877 2.3774 -1.8365
C -1.8066 2.4013 -1.6483
H -2.3768 1.9274 -2.4373
C -0.9549 1.5749 -0.7980
H -1.5034 -0.4252 -0.2990
C -0.8446 0.0898 -0.9982
H -0.7278 1.9344 0.2000
H -2.1998 3.3353 -1.2698
H 1.2761 -3.1306 0.8776
H -1.1695 -0.1463 -2.0129
C 1.6917 -1.6074 2.4267
C 0.9356 -1.2246 0.1235